**Conformers, computed (isolated molecules, atoms numbered as in the SMILES, hydrogens last, ±0.1 kcal/mol)**

CNc1cc[nH]c1S[C@@H]1CCNC[C@@H]1S(N)(=O)=O:

conformer: shape, energy above the lowest (kcal/mol)
1: C1-N2-C3-C4 32°; N6-C7-S8-C9 89°; C7-S8-C9-C10 -117°; C13-C14-S15-N16 -171°; C14-S15-N16-H35 107°; S8 on C9 axial; S15 on C14 equatorial; hydrogen bond N2-H···O17 2.22 Å, 0.00
2: C1-N2-C3-C4 26°; N6-C7-S8-C9 92°; C7-S8-C9-C10 66°; C13-C14-S15-N16 -165°; C14-S15-N16-H35 -137°; S8 on C9 axial; S15 on C14 equatorial; hydrogen bond N6-H···O17 1.99 Å, 1.19
3: C1-N2-C3-C4 30°; N6-C7-S8-C9 93°; C7-S8-C9-C10 68°; C13-C14-S15-N16 70°; C14-S15-N16-H35 107°; S8 on C9 axial; S15 on C14 equatorial; hydrogen bond N6-H···O17 2.03 Å, 1.63
4: C1-N2-C3-C4 27°; N6-C7-S8-C9 112°; C7-S8-C9-C10 -79°; C13-C14-S15-N16 -46°; C14-S15-N16-H35 -93°; S8 on C9 axial; S15 on C14 equatorial; hydrogen bond N2-H···O18 2.26 Å, 1.98
5: C1-N2-C3-C4 108°; N6-C7-S8-C9 70°; C7-S8-C9-C10 -133°; C13-C14-S15-N16 -47°; C14-S15-N16-H35 128°; S8 on C9 axial; S15 on C14 equatorial, 3.24

CNc1cc[nH]c1S[C@@H]1CCNC[C@H]1S(N)(=O)=O:

1: C1-N2-C3-C4 30°; N6-C7-S8-C9 90°; C7-S8-C9-C10 -110°; C13-C14-S15-N16 77°; C14-S15-N16-H35 -125°; S8 on C9 equatorial; S15 on C14 equatorial; hydrogen bond N2-H···O18 2.22 Å, 0.00
2: C1-N2-C3-C4 29°; N6-C7-S8-C9 91°; C7-S8-C9-C10 68°; C13-C14-S15-N16 -38°; C14-S15-N16-H35 -123°; S8 on C9 equatorial; S15 on C14 equatorial; hydrogen bond N6-H···O18 2.03 Å, 0.15
3: C1-N2-C3-C4 -26°; N6-C7-S8-C9 -103°; C7-S8-C9-C10 -174°; C13-C14-S15-N16 -176°; C14-S15-N16-H35 109°; S8 on C9 axial; S15 on C14 axial, 1.74
4: C1-N2-C3-C4 -29°; N6-C7-S8-C9 -94°; C7-S8-C9-C10 -132°; C13-C14-S15-N16 -52°; C14-S15-N16-H35 114°; S8 on C9 equatorial; S15 on C14 equatorial; hydrogen bond N6-H···O18 2.07 Å, 2.71
5: C1-N2-C3-C4 105°; N6-C7-S8-C9 70°; C7-S8-C9-C10 -128°; C13-C14-S15-N16 -156°; C14-S15-N16-H35 127°; S8 on C9 equatorial; S15 on C14 equatorial, 3.05

C=CCC/C(Cc1ccccc1)=N/O:

1: C1-C2-C3-C4 122°; C2-C3-C4-C5 -66°; C3-C4-C5-C6 -67°; C4-C5-C6-C7 90°; C5-C6-C7-C8 62°, 0.00
2: C1-C2-C3-C4 120°; C2-C3-C4-C5 -179°; C3-C4-C5-C6 76°; C4-C5-C6-C7 78°; C5-C6-C7-C8 64°, 0.77
3: C1-C2-C3-C4 -116°; C2-C3-C4-C5 -175°; C3-C4-C5-C6 76°; C4-C5-C6-C7 78°; C5-C6-C7-C8 62°, 0.80
4: C1-C2-C3-C4 7°; C2-C3-C4-C5 62°; C3-C4-C5-C6 48°; C4-C5-C6-C7 66°; C5-C6-C7-C8 60°, 0.86
5: C1-C2-C3-C4 121°; C2-C3-C4-C5 60°; C3-C4-C5-C6 63°; C4-C5-C6-C7 70°; C5-C6-C7-C8 -116°, 0.98